**Calculated electron affinities of radicals (gas phase, 298.15 K, from a machine-learned potential, ±0.6 kcal/mol)**

radical: anion; electron affinity (kcal/mol)
- [C]#CCC=Cc1cccc(C)c1: [C-]#CCC=Cc1cccc(C)c1; 70.8
- [C]#CCC=Cc1cccc(C(=O)OC)c1: [C-]#CCC=Cc1cccc(C(=O)OC)c1; 73.1
- [C]#CCC=Cc1cccc(C(C)(C)C)c1: [C-]#CCC=Cc1cccc(C(C)(C)C)c1; 73.6
- [C]#CCC=Cc1cccc(C(F)(F)F)c1: [C-]#CCC=Cc1cccc(C(F)(F)F)c1; 74.8